Bond lengths and angles, calculated (isolated molecules, atoms numbered as in the SMILES, hydrogens last)

Cc1ccc([C@@H]2C=C[C@@H](N(C)C)C=C2)cc1:

| bond | length (Å) |
| --- | --- |
| C1-C2 | 1.503 |
| C2:C3 | 1.392 |
| C3:C4 | 1.392 |
| C4:C5 | 1.391 |
| C5-C6 | 1.518 |
| C6-C7 | 1.502 |
| C7=C8 | 1.333 |
| C8-C9 | 1.499 |
| C9-N10 | 1.473 |
| N10-C11 | 1.451 |
| N10-C12 | 1.453 |
| C9-C13 | 1.505 |
| C13=C14 | 1.333 |
| C5:C15 | 1.395 |
| C15:C16 | 1.388 |
| C16:C2 | 1.396 |
| C14-C6 | 1.501 |
| C1-H17 | 1.089 |
| C1-H18 | 1.091 |
| C1-H19 | 1.089 |
| C3-H20 | 1.083 |
| C4-H21 | 1.083 |
| C6-H22 | 1.096 |
| C7-H23 | 1.084 |
| C8-H24 | 1.083 |
| C9-H25 | 1.096 |
| C11-H26 | 1.089 |
| C11-H27 | 1.089 |
| C11-H28 | 1.100 |
| C12-H29 | 1.099 |
| C12-H30 | 1.088 |
| C12-H31 | 1.089 |
| C13-H32 | 1.083 |
| C14-H33 | 1.084 |
| C15-H34 | 1.083 |
| C16-H35 | 1.083 |

| angle | value (degrees) |
| --- | --- |
| C1-C2-C3 | 121.0 |
| C1-C2-C16 | 120.9 |
| C3-C2-C16 | 118.1 |
| C2-C3-C4 | 120.9 |
| C3-C4-C5 | 120.8 |
| C4-C5-C6 | 121.2 |
| C4-C5-C15 | 118.4 |
| C6-C5-C15 | 120.3 |
| C5-C6-C7 | 111.0 |
| C5-C6-C14 | 110.9 |
| C7-C6-C14 | 111.9 |
| C6-C7-C8 | 124.0 |
| C7-C8-C9 | 124.2 |
| C8-C9-N10 | 109.3 |

Cc1ccc([C@@H]2C=C[C@@H]([N+](=O)[O-])C=C2)cc1:

| bond | length (Å) |
| --- | --- |
| C1-C2 | 1.502 |
| C2:C3 | 1.397 |
| C3:C4 | 1.387 |
| C4:C5 | 1.395 |
| C5-C6 | 1.519 |
| C6-C7 | 1.499 |
| C7=C8 | 1.332 |
| C8-C9 | 1.489 |
| C9-N10 | 1.529 |
| N10=O11 | 1.217 |
| N10-O12 | 1.221 |
| C9-C13 | 1.496 |
| C13=C14 | 1.332 |
| C5:C15 | 1.390 |
| C15:C16 | 1.393 |
| C16:C2 | 1.392 |
| C14-C6 | 1.500 |
| C1-H17 | 1.089 |
| C1-H18 | 1.088 |
| C1-H19 | 1.091 |
| C3-H20 | 1.083 |
| C4-H21 | 1.083 |
| C6-H22 | 1.096 |
| C7-H23 | 1.083 |
| C8-H24 | 1.081 |
| C9-H25 | 1.091 |
| C13-H26 | 1.081 |
| C14-H27 | 1.083 |
| C15-H28 | 1.083 |
| C16-H29 | 1.082 |

| angle | value (degrees) |
| --- | --- |
| C1-C2-C3 | 120.7 |
| C1-C2-C16 | 121.2 |
| C3-C2-C16 | 118.1 |
| C2-C3-C4 | 121.1 |
| C3-C4-C5 | 120.6 |
| C4-C5-C6 | 120.3 |
| C4-C5-C15 | 118.6 |
| C6-C5-C15 | 121.1 |
| C5-C6-C7 | 111.2 |
| C5-C6-C14 | 110.7 |
| C7-C6-C14 | 112.2 |
| C6-C7-C8 | 124.3 |
| C7-C8-C9 | 122.6 |
| C8-C9-N10 | 110.4 |

Cl[C@@H]1C=C[C@H](Br)C=C1:

| bond | length (Å) |
| --- | --- |
| Cl1-C2 | 1.816 |
| C2-C3 | 1.488 |
| C3=C4 | 1.333 |
| C4-C5 | 1.484 |
| C5-Br6 | 1.985 |
| C5-C7 | 1.484 |
| C7=C8 | 1.333 |
| C8-C2 | 1.488 |
| C2-H9 | 1.089 |
| C3-H10 | 1.081 |
| C4-H11 | 1.081 |
| C5-H12 | 1.087 |
| C7-H13 | 1.081 |
| C8-H14 | 1.081 |

| angle | value (degrees) |
| --- | --- |
| Cl1-C2-C3 | 108.8 |
| Cl1-C2-C8 | 108.7 |
| C3-C2-C8 | 114.2 |
| C2-C3-C4 | 122.9 |
| C3-C4-C5 | 122.7 |
| C4-C5-Br6 | 108.2 |
| C4-C5-C7 | 114.6 |
| Br6-C5-C7 | 108.2 |
| C5-C7-C8 | 122.7 |
| C7-C8-C2 | 122.9 |